Geometry and vibrations of O=[N+]([O-])C[C@@H](O)COP(=O)(O)O, C3H8NO7P (calculated, isolated molecules, Å, at the energy minimum)

20
O=[N+]([O-])C[C@@H](O)COP(=O)(O)O
C -0.1137 -1.1095 -0.0465
H 1.7771 -1.4842 0.1036
O 0.3710 -2.4192 -3.2876
H -1.4383 3.4587 2.0805
H 0.4967 -0.0064 -1.7975
O 1.0047 1.4011 1.9462
H -1.0607 -0.1666 1.6250
H -1.0071 -0.9297 -2.0246
H 1.3264 0.6104 1.4763
C -1.0671 -0.0867 0.5381
H -2.0778 -0.2668 0.1765
O 1.7164 -2.4731 -1.5921
P 0.0041 2.2573 1.1024
H -0.5026 -2.1076 0.1800
C -0.0300 -0.9263 -1.5528
O 0.4810 3.4173 0.3757
N 0.7401 -2.0336 -2.1978
O 1.1454 -0.9263 0.5755
O -1.0835 2.5751 2.2090
O -0.6821 1.2161 0.1102

Frequencies (harmonic, cm-1): 28, 36, 56, 97, 123, 181, 222, 258, 285, 338, 372, 381, 390, 449, 480, 502, 512, 573, 597, 639, 659, 758, 797, 900, 919, 935, 965, 973, 979, 1063, 1105, 1137, 1162, 1183, 1249, 1273, 1302, 1336, 1362, 1391, 1411, 1426, 1451, 1471, 1511, 1616, 3029, 3069, 3102, 3126, 3175, 3573, 3738, 3855
Zero-point energy: 3.937 eV
Entropy at 298.15 K (vibrations below 60 cm^-1 counted as 60): 464.7 J/(mol K)
Rotational constants (GHz): 2.040, 0.385, 0.375